**Computed enthalpies of isomers of C6H7N11O3 (gas phase, 298.15 K, ±1.3 kJ/mol)**

{"isomer": "N#CCN[C@H](O)[C@@H](c1nnn[nH]1)n1nnnc1[N+](=O)[O-]", "enthalpy_above_the_lowest_of_these_kj_per_mol": 0.0}
{"isomer": "N#CCN[C@H](O)[C@H](c1nnn[nH]1)n1nnnc1[N+](=O)[O-]", "enthalpy_above_the_lowest_of_these_kj_per_mol": 5.6}